Calculated bonds broken and formed (gas phase, 298.15 K, bond dissociation enthalpies in kcal/mol, ±0.5 kcal/mol)

NCCC(F)(F)F + C (methane) → CN (methylamine) + CCC(F)(F)F; broken N-C in NCCC(F)(F)F 86.0, C-H in C (methane) 104.7; formed N-C in CN (methylamine) 84.2, C-H in CCC(F)(F)F 102.9; ΔH 190.7 - 187.1 = 3.6 kcal/mol